**Calculated reaction enthalpies from bond strengths (gas phase, 298.15 K, bond dissociation enthalpies in kJ/mol, ±2 kJ/mol)**

N#CC1CCCC(S)N1 + ClCl -> Cl + N#CC1NC(S)CCC1Cl: ΔH -126 kJ/mol
  broken: H-C in N#CC1CCCC(S)N1 421, Cl-Cl in ClCl 242
  formed: H-Cl in Cl 431, C-Cl in N#CC1NC(S)CCC1Cl 358

NC(=O)C1CCCC(C(F)(F)F)N1 + CCl -> CC(=O)C1CCCC(C(F)(F)F)N1 + NCl: ΔH 162 kJ/mol
  broken: C-N in NC(=O)C1CCCC(C(F)(F)F)N1 418, C-Cl in CCl 350
  formed: C-C in CC(=O)C1CCCC(C(F)(F)F)N1 350, N-Cl in NCl 256